Enthalpies of homolysis, computed (isolated molecules, 298.15 K, some bonds left out, ±3 kJ/mol):

C=CC(OCC=CC(C)(C)C)S(C)=O

| bond | radicals formed | enthalpy of homolysis (kJ/mol) |
| --- | --- | --- |
| C-S | C=C[CH]OCC=CC(C)(C)C + C[S]=O | 154 |
| C-S | C=CC(OCC=CC(C)(C)C)[S]=O + [CH3] (methyl radical) | 232 |
| C-O | C=C[CH]S(C)=O + CC(C)(C)C=CC[O] | 306 |
| C-C | C=CC(OCC=C[C](C)C)S(C)=O + [CH3] (methyl radical) | 307 |
| C-H | C=C[C](OCC=CC(C)(C)C)S(C)=O + [H] (hydrogen atom) | 349 |
| C-H | C=CC(O[CH]C=CC(C)(C)C)S(C)=O + [H] (hydrogen atom) | 357 |
| C-C | [CH]=C (vinyl radical) + CS(=O)[CH]OCC=CC(C)(C)C | 408 |
| C-C | [CH]=CCOC(C=C)S(C)=O + C[C](C)C (tert-butyl radical) | 416 |
| C-C | [CH2]OC(C=C)S(C)=O + [CH]=CC(C)(C)C | 417 |
| C-H | [CH2]S(=O)C(C=C)OCC=CC(C)(C)C + [H] (hydrogen atom) | 428 |
| C-H | [CH2]C(C)(C)C=CCOC(C=C)S(C)=O + [H] (hydrogen atom) | 428 |
| C-H | C=CC(OCC=[C]C(C)(C)C)S(C)=O + [H] (hydrogen atom) | 453 |
| C-H | C=CC(OC[C]=CC(C)(C)C)S(C)=O + [H] (hydrogen atom) | 457 |
| C-H | C=[C]C(OCC=CC(C)(C)C)S(C)=O + [H] (hydrogen atom) | 460 |
| C-H | [CH]=CC(OCC=CC(C)(C)C)S(C)=O + [H] (hydrogen atom) | 469 |

C=CC(OCC=CC(C)=O)c1cccs1

| bond | radicals formed | enthalpy of homolysis (kJ/mol) |
| --- | --- | --- |
| C-O | C=C[CH]c1cccs1 + CC(=O)C=CC[O] | 270 |
| C-O | C=CC([O])c1cccs1 + [CH2]C=CC(C)=O | 294 |
| C-H | C=C[C](OCC=CC(C)=O)c1cccs1 + [H] (hydrogen atom) | 312 |
| C-H | C=CC(O[CH]C=CC(C)=O)c1cccs1 + [H] (hydrogen atom) | 324 |
| C-C | C=CC(OCC=C[C]=O)c1cccs1 + [CH3] (methyl radical) | 352 |
| C-C | [CH]=C (vinyl radical) + CC(=O)C=CCO[CH]c1cccs1 | 357 |
| C-C | C=C[CH]OCC=CC(C)=O + [c]1cccs1 | 378 |
| C-C | [CH]=CCOC(C=C)c1cccs1 + C[C]=O (acetyl radical) | 404 |
| C-H | [CH2]C(=O)C=CCOC(C=C)c1cccs1 + [H] (hydrogen atom) | 405 |
| C-C | [CH2]OC(C=C)c1cccs1 + [CH]=CC(C)=O | 413 |
| C-H | C=CC(OC[C]=CC(C)=O)c1cccs1 + [H] (hydrogen atom) | 456 |
| C-H | C=[C]C(OCC=CC(C)=O)c1cccs1 + [H] (hydrogen atom) | 462 |
| C-H | C=CC(OCC=[C]C(C)=O)c1cccs1 + [H] (hydrogen atom) | 462 |
| C-H | [CH]=CC(OCC=CC(C)=O)c1cccs1 + [H] (hydrogen atom) | 466 |
| C-H | C=CC(OCC=CC(C)=O)c1c[c]cs1 + [H] (hydrogen atom) | 483 |
| C-H | C=CC(OCC=CC(C)=O)c1[c]ccs1 + [H] (hydrogen atom) | 484 |
| C-H | C=CC(OCC=CC(C)=O)c1cc[c]s1 + [H] (hydrogen atom) | 491 |

C=CC(OCC=CC(C)C)c1ccc(C#N)cc1

| bond | radicals formed | enthalpy of homolysis (kJ/mol) |
| --- | --- | --- |
| C-O | C=C[CH]c1ccc(C#N)cc1 + CC(C)C=CC[O] | 273 |
| C-O | C=CC([O])c1ccc(C#N)cc1 + [CH2]C=CC(C)C | 309 |
| C-C | C=CC(OCC=C[CH]C)c1ccc(C#N)cc1 + [CH3] (methyl radical) | 313 |
| C-H | C=C[C](OCC=CC(C)C)c1ccc(C#N)cc1 + [H] (hydrogen atom) | 319 |
| C-H | C=CC(O[CH]C=CC(C)C)c1ccc(C#N)cc1 + [H] (hydrogen atom) | 348 |
| C-C | [CH]=C (vinyl radical) + CC(C)C=CCO[CH]c1ccc(C#N)cc1 | 349 |
| C-H | C=CC(OCC=C[C](C)C)c1ccc(C#N)cc1 + [H] (hydrogen atom) | 353 |
| C-C | C=C[CH]OCC=CC(C)C + N#Cc1cc[c]cc1 | 361 |
| C-C | [CH2]OC(C=C)c1ccc(C#N)cc1 + [CH]=CC(C)C | 416 |
| C-C | [CH]=CCOC(C=C)c1ccc(C#N)cc1 + C[CH]C (isopropyl radical) | 421 |
| C-H | [CH2]C(C)C=CCOC(C=C)c1ccc(C#N)cc1 + [H] (hydrogen atom) | 429 |
| C-H | C=CC(OCC=[C]C(C)C)c1ccc(C#N)cc1 + [H] (hydrogen atom) | 455 |
| C-H | C=CC(OC[C]=CC(C)C)c1ccc(C#N)cc1 + [H] (hydrogen atom) | 459 |
| C-H | C=[C]C(OCC=CC(C)C)c1ccc(C#N)cc1 + [H] (hydrogen atom) | 461 |
| C-H | [CH]=CC(OCC=CC(C)C)c1ccc(C#N)cc1 + [H] (hydrogen atom) | 466 |
| C-H | C=CC(OCC=CC(C)C)c1[c]cc(C#N)cc1 + [H] (hydrogen atom) | 475 |
| C-H | C=CC(OCC=CC(C)C)c1c[c]c(C#N)cc1 + [H] (hydrogen atom) | 478 |
| C-C | C=CC(OCC=CC(C)C)c1cc[c]cc1 + [C]#N | 562 |

C=CC(OCC=CC(C)C)c1ccc(F)cc1

| bond | radicals formed | enthalpy of homolysis (kJ/mol) |
| --- | --- | --- |
| C-O | C=C[CH]c1ccc(F)cc1 + CC(C)C=CC[O] | 275 |
| C-O | C=CC([O])c1ccc(F)cc1 + [CH2]C=CC(C)C | 307 |
| C-C | C=CC(OCC=C[CH]C)c1ccc(F)cc1 + [CH3] (methyl radical) | 311 |
| C-H | C=C[C](OCC=CC(C)C)c1ccc(F)cc1 + [H] (hydrogen atom) | 325 |
| C-H | C=CC(O[CH]C=CC(C)C)c1ccc(F)cc1 + [H] (hydrogen atom) | 344 |
| C-H | C=CC(OCC=C[C](C)C)c1ccc(F)cc1 + [H] (hydrogen atom) | 347 |
| C-C | C=C[CH]OCC=CC(C)C + Fc1cc[c]cc1 | 361 |
| C-C | [CH]=C (vinyl radical) + CC(C)C=CCO[CH]c1ccc(F)cc1 | 361 |
| C-C | [CH2]OC(C=C)c1ccc(F)cc1 + [CH]=CC(C)C | 414 |
| C-C | [CH]=CCOC(C=C)c1ccc(F)cc1 + C[CH]C (isopropyl radical) | 419 |
| C-H | [CH2]C(C)C=CCOC(C=C)c1ccc(F)cc1 + [H] (hydrogen atom) | 427 |
| C-H | C=CC(OCC=[C]C(C)C)c1ccc(F)cc1 + [H] (hydrogen atom) | 453 |
| C-H | C=CC(OC[C]=CC(C)C)c1ccc(F)cc1 + [H] (hydrogen atom) | 457 |
| C-H | C=[C]C(OCC=CC(C)C)c1ccc(F)cc1 + [H] (hydrogen atom) | 460 |
| C-H | [CH]=CC(OCC=CC(C)C)c1ccc(F)cc1 + [H] (hydrogen atom) | 467 |
| C-H | C=CC(OCC=CC(C)C)c1[c]cc(F)cc1 + [H] (hydrogen atom) | 474 |
| C-H | C=CC(OCC=CC(C)C)c1c[c]c(F)cc1 + [H] (hydrogen atom) | 481 |
| C-F | C=CC(OCC=CC(C)C)c1cc[c]cc1 + [F] (fluorine atom) | 530 |

C=CC(OCC=CC(N)=O)c1ccc(OC)cc1

| bond | radicals formed | enthalpy of homolysis (kJ/mol) |
| --- | --- | --- |
| C-O | C=CC(OCC=CC(N)=O)c1ccc([O])cc1 + [CH3] (methyl radical) | 270 |
| C-O | C=C[CH]c1ccc(OC)cc1 + NC(=O)C=CC[O] | 271 |
| C-O | C=CC([O])c1ccc(OC)cc1 + [CH2]C=CC(N)=O | 295 |
| C-H | C=CC(O[CH]C=CC(N)=O)c1ccc(OC)cc1 + [H] (hydrogen atom) | 327 |
| C-H | C=C[C](OCC=CC(N)=O)c1ccc(OC)cc1 + [H] (hydrogen atom) | 328 |
| C-C | C=C[CH]OCC=CC(N)=O + COc1cc[c]cc1 | 358 |
| C-C | [CH]=C (vinyl radical) + COc1ccc([CH]OCC=CC(N)=O)cc1 | 367 |
| C-H | [CH2]Oc1ccc(C(C=C)OCC=CC(N)=O)cc1 + [H] (hydrogen atom) | 409 |
| C-N | C=CC(OCC=C[C]=O)c1ccc(OC)cc1 + [NH2] (amino radical) | 412 |
| C-C | [CH2]OC(C=C)c1ccc(OC)cc1 + [CH]=CC(N)=O | 414 |
| C-C | [CH]=CCOC(C=C)c1ccc(OC)cc1 + N[C]=O | 418 |
| C-O | C=CC(OCC=CC(N)=O)c1cc[c]cc1 + C[O] (methoxy radical) | 427 |
| C-H | C=CC(OC[C]=CC(N)=O)c1ccc(OC)cc1 + [H] (hydrogen atom) | 457 |
| C-H | C=[C]C(OCC=CC(N)=O)c1ccc(OC)cc1 + [H] (hydrogen atom) | 459 |
| C-H | C=CC(OCC=[C]C(N)=O)c1ccc(OC)cc1 + [H] (hydrogen atom) | 462 |
| N-H | C=CC(OCC=CC([NH])=O)c1ccc(OC)cc1 + [H] (hydrogen atom) | 466 |
| C-H | [CH]=CC(OCC=CC(N)=O)c1ccc(OC)cc1 + [H] (hydrogen atom) | 467 |
| C-H | C=CC(OCC=CC(N)=O)c1c[c]c(OC)cc1 + [H] (hydrogen atom) | 470 |
| C-H | C=CC(OCC=CC(N)=O)c1[c]cc(OC)cc1 + [H] (hydrogen atom) | 473 |

C=CC(OCC=CC1CC1)C(C)C

| bond | radicals formed | enthalpy of homolysis (kJ/mol) |
| --- | --- | --- |
| C-C | C=C[CH]OCC=CC1CC1 + C[CH]C (isopropyl radical) | 294 |
| C-O | C=CC([O])C(C)C + [CH2]C=CC1CC1 | 295 |
| C-O | C=C[CH]C(C)C + [O]CC=CC1CC1 | 311 |
| C-H | C=CC(O[CH]C=CC1CC1)C(C)C + [H] (hydrogen atom) | 340 |
| C-H | C=C[C](OCC=CC1CC1)C(C)C + [H] (hydrogen atom) | 349 |
| C-C | C=CC([CH]C)OCC=CC1CC1 + [CH3] (methyl radical) | 375 |
| C-H | C=CC(OCC=C[C]1CC1)C(C)C + [H] (hydrogen atom) | 399 |
| C-C | [CH]=C (vinyl radical) + CC(C)[CH]OCC=CC1CC1 | 403 |
| C-H | C=CC(OCC=CC1CC1)[C](C)C + [H] (hydrogen atom) | 408 |
| C-C | [CH2]OC(C=C)C(C)C + [CH]=CC1CC1 | 409 |
| C-H | [CH2]C(C)C(C=C)OCC=CC1CC1 + [H] (hydrogen atom) | 425 |
| C-H | C=CC(OCC=[C]C1CC1)C(C)C + [H] (hydrogen atom) | 451 |
| C-H | C=[C]C(OCC=CC1CC1)C(C)C + [H] (hydrogen atom) | 453 |
| C-H | C=CC(OCC=CC1[CH]C1)C(C)C + [H] (hydrogen atom) | 456 |
| C-H | C=CC(OC[C]=CC1CC1)C(C)C + [H] (hydrogen atom) | 460 |
| C-H | [CH]=CC(OCC=CC1CC1)C(C)C + [H] (hydrogen atom) | 466 |
| C-C | [CH]=CCOC(C=C)C(C)C + [CH]1CC1 | 467 |

C=CC(OCC=CC1CCC1)C(=O)OC

| bond | radicals formed | enthalpy of homolysis (kJ/mol) |
| --- | --- | --- |
| C-O | C=C[CH]C(=O)OC + [O]CC=CC1CCC1 | 277 |
| C-C | C=C[CH]OCC=CC1CCC1 + CO[C]=O | 305 |
| C-O | C=CC([O])C(=O)OC + [CH2]C=CC1CCC1 | 308 |
| C-H | C=C[C](OCC=CC1CCC1)C(=O)OC + [H] (hydrogen atom) | 334 |
| C-H | C=CC(O[CH]C=CC1CCC1)C(=O)OC + [H] (hydrogen atom) | 350 |
| C-H | C=CC(OCC=C[C]1CCC1)C(=O)OC + [H] (hydrogen atom) | 354 |
| C-C | [CH]=C (vinyl radical) + COC(=O)[CH]OCC=CC1CCC1 | 375 |
| C-H | [CH2]OC(=O)C(C=C)OCC=CC1CCC1 + [H] (hydrogen atom) | 416 |
| C-O | C=CC([C]=O)OCC=CC1CCC1 + C[O] (methoxy radical) | 416 |
| C-C | [CH2]OC(C=C)C(=O)OC + [CH]=CC1CCC1 | 418 |
| C-H | C=CC(OCC=CC1C[CH]C1)C(=O)OC + [H] (hydrogen atom) | 419 |
| C-H | C=CC(OCC=CC1[CH]CC1)C(=O)OC + [H] (hydrogen atom) | 422 |
| C-C | [CH]=CCOC(C=C)C(=O)OC + [CH]1CCC1 | 432 |
| C-H | C=CC(OCC=[C]C1CCC1)C(=O)OC + [H] (hydrogen atom) | 450 |
| C-H | C=CC(OC[C]=CC1CCC1)C(=O)OC + [H] (hydrogen atom) | 461 |
| C-H | C=[C]C(OCC=CC1CCC1)C(=O)OC + [H] (hydrogen atom) | 462 |
| C-H | [CH]=CC(OCC=CC1CCC1)C(=O)OC + [H] (hydrogen atom) | 468 |

C=CC(OCC=CC1CCC1)C(C)(C)C

| bond | radicals formed | enthalpy of homolysis (kJ/mol) |
| --- | --- | --- |
| C-C | C=C[CH]OCC=CC1CCC1 + C[C](C)C (tert-butyl radical) | 291 |
| C-O | C=CC([O])C(C)(C)C + [CH2]C=CC1CCC1 | 301 |
| C-O | C=C[CH]C(C)(C)C + [O]CC=CC1CCC1 | 307 |
| C-H | C=CC(O[CH]C=CC1CCC1)C(C)(C)C + [H] (hydrogen atom) | 343 |
| C-H | C=CC(OCC=C[C]1CCC1)C(C)(C)C + [H] (hydrogen atom) | 354 |
| C-H | C=C[C](OCC=CC1CCC1)C(C)(C)C + [H] (hydrogen atom) | 356 |
| C-C | C=CC(OCC=CC1CCC1)[C](C)C + [CH3] (methyl radical) | 371 |
| C-C | [CH]=C (vinyl radical) + CC(C)(C)[CH]OCC=CC1CCC1 | 406 |
| C-C | [CH2]OC(C=C)C(C)(C)C + [CH]=CC1CCC1 | 411 |
| C-H | C=CC(OCC=CC1C[CH]C1)C(C)(C)C + [H] (hydrogen atom) | 420 |
| C-H | C=CC(OCC=CC1[CH]CC1)C(C)(C)C + [H] (hydrogen atom) | 421 |
| C-H | [CH2]C(C)(C)C(C=C)OCC=CC1CCC1 + [H] (hydrogen atom) | 430 |
| C-C | [CH]=CCOC(C=C)C(C)(C)C + [CH]1CCC1 | 431 |
| C-H | C=CC(OCC=[C]C1CCC1)C(C)(C)C + [H] (hydrogen atom) | 451 |
| C-H | C=[C]C(OCC=CC1CCC1)C(C)(C)C + [H] (hydrogen atom) | 454 |
| C-H | C=CC(OC[C]=CC1CCC1)C(C)(C)C + [H] (hydrogen atom) | 459 |
| C-H | [CH]=CC(OCC=CC1CCC1)C(C)(C)C + [H] (hydrogen atom) | 465 |